Deprotonation enthalpies of NCC1CC(CN)C(=O)O1, calculated (isolated molecules, 298.15 K, machine-learned potential, ±0.02 eV)

| ion formed | atom | deprotonation enthalpy (eV) |
| --- | --- | --- |
| NC[C-]1CC(CN)OC1=O | C | 15.773 |
| [NH-]CC1CC(CN)OC1=O | N | 16.434 |
| [NH-]CC1CC(CN)C(=O)O1 | N | 16.628 |